Computed conformers (gas phase, atoms numbered as in the SMILES, hydrogens last, ±0.004 eV):

**O=C(CO)[C@@H](O)[N+](=O)[O-]**

conformer,shape,relative energy (eV)
1,O1-C2-C3-O4 161°; C2-C3-O4-H12 74°; O1-C2-C5-O6 -15°; C2-C5-O6-H14 23°; C2-C5-N7-O8 73°; hydrogen bond O4-H···O8 2.07 Å; hydrogen bond O6-H···O1 2.07 Å,0.000
2,O1-C2-C3-O4 -3°; C2-C3-O4-H12 5°; O1-C2-C5-O6 -14°; C2-C5-O6-H14 26°; C2-C5-N7-O8 83°; hydrogen bond O4-H···O1 2.11 Å; hydrogen bond O6-H···O1 2.11 Å,0.037
3,O1-C2-C3-O4 166°; C2-C3-O4-H12 -62°; O1-C2-C5-O6 147°; C2-C5-O6-H14 41°; C2-C5-N7-O8 123°; hydrogen bond O4-H···O9 2.05 Å; hydrogen bond O6-H···O4 1.84 Å,0.118
4,O1-C2-C3-O4 -172°; C2-C3-O4-H12 -104°; O1-C2-C5-O6 115°; C2-C5-O6-H14 59°; C2-C5-N7-O8 31°; hydrogen bond O6-H···O4 2.06 Å,0.139
5,O1-C2-C3-O4 0°; C2-C3-O4-H12 2°; O1-C2-C5-O6 174°; C2-C5-O6-H14 90°; C2-C5-N7-O8 82°; hydrogen bond O4-H···O1 2.07 Å; hydrogen bond O6-H···O9 2.03 Å,0.163

14
O=C(CO)[C@@H](O)[N+](=O)[O-] conformer 1, 0.000 eV
O -1.1699 1.0896 -1.2580
C -0.7208 0.4463 -0.3419
C -0.9467 0.8063 1.1116
O -0.7130 -0.2520 2.0009
C 0.1448 -0.7796 -0.6997
O 0.0083 -1.1248 -1.9978
N 1.5922 -0.3312 -0.3887
O 1.8799 -0.2547 0.8041
O 2.3165 -0.0565 -1.3126
H -0.3288 1.6833 1.3277
H -1.9884 1.1062 1.2048
H 0.2402 -0.3786 2.0553
H -0.0234 -1.6183 -0.0318
H -0.2910 -0.3360 -2.4739

14
O=C(CO)[C@@H](O)[N+](=O)[O-] conformer 2, 0.037 eV
O -0.7958 0.9505 -1.2333
C -0.4839 0.1624 -0.3714
C -1.3438 -0.0844 0.8330
O -2.4655 0.7458 0.8451
C 0.8322 -0.6092 -0.5477
O 1.3038 -0.5147 -1.8123
N 1.8060 0.0243 0.4658
O 1.7246 -0.3993 1.6088
O 2.5347 0.9041 0.0646
H -1.6323 -1.1426 0.8116
H -0.7408 0.0596 1.7330
H -2.4671 1.2355 0.0147
H 0.7590 -1.6438 -0.2251
H 0.9690 0.3120 -2.1869

14
O=C(CO)[C@@H](O)[N+](=O)[O-] conformer 3, 0.118 eV
O 0.1788 -1.5743 1.5270
C 0.2543 -0.6027 0.8197
C 1.5884 -0.1384 0.2522
O 1.4879 0.8123 -0.7900
C -1.0170 0.2071 0.5072
O -0.8254 1.5532 0.3560
N -1.5970 -0.4035 -0.7773
O -2.7333 -0.8201 -0.7485
O -0.8532 -0.4272 -1.7575
H 2.1385 -1.0294 -0.0517
H 2.1394 0.3343 1.0646
H 1.0123 0.3937 -1.5179
H -1.7719 0.0146 1.2617
H -0.0019 1.6805 -0.1455

14
O=C(CO)[C@@H](O)[N+](=O)[O-] conformer 4, 0.139 eV
O -1.7951 1.4692 0.2340
C -0.8113 0.7781 0.2057
C -0.1201 0.3185 1.4781
O 1.1123 -0.3323 1.2054
C -0.1500 0.4025 -1.1259
O 1.1035 0.9220 -1.2861
N -0.1426 -1.1256 -1.2028
O -1.0865 -1.6717 -0.6419
O 0.7623 -1.6791 -1.7846
H -0.8134 -0.3223 2.0205
H 0.0772 1.1993 2.0866
H 1.0047 -1.2788 1.3119
H -0.7893 0.7289 -1.9420
H 1.6483 0.5910 -0.5590

**O=C(CO)[C@@H](O)[SiH3]**

conformer,shape,relative energy (eV)
1,O1-C2-C3-O4 2°; C2-C3-O4-H10 -2°; O1-C2-C5-O6 -6°; C2-C5-O6-H12 2°; hydrogen bond O4-H···O1 2.04 Å; hydrogen bond O6-H···O1 2.02 Å,0.000
2,O1-C2-C3-O4 163°; C2-C3-O4-H10 170°; O1-C2-C5-O6 -10°; C2-C5-O6-H12 8°; hydrogen bond O6-H···O1 2.01 Å,0.093
3,O1-C2-C3-O4 162°; C2-C3-O4-H10 -83°; O1-C2-C5-O6 -9°; C2-C5-O6-H12 7°; hydrogen bond O6-H···O1 2.01 Å,0.108
4,O1-C2-C3-O4 1°; C2-C3-O4-H10 -1°; O1-C2-C5-O6 171°; C2-C5-O6-H12 -82°; hydrogen bond O4-H···O1 2.01 Å,0.118
5,O1-C2-C3-O4 0°; C2-C3-O4-H10 0°; O1-C2-C5-O6 172°; C2-C5-O6-H12 87°; hydrogen bond O4-H···O1 2.02 Å,0.145

15
O=C(CO)[C@@H](O)[SiH3] conformer 1, 0.000 eV
O -1.4757 -0.5532 -1.1530
C -0.3950 -0.4662 -0.6004
C 0.2380 -1.6919 0.0155
O -0.5467 -2.8282 -0.1957
C 0.3085 0.8533 -0.5279
O -0.3862 1.8332 -1.2749
Si 0.4355 1.5271 1.2475
H 0.3784 -1.5120 1.0866
H 1.2330 -1.8243 -0.4203
H -1.3344 -2.5259 -0.6658
H 1.3190 0.7149 -0.9304
H -1.1691 1.3850 -1.6259
H 1.2967 0.6463 2.0629
H 1.0208 2.8728 1.1668
H -0.9228 1.5690 1.8151

15
O=C(CO)[C@@H](O)[SiH3] conformer 2, 0.093 eV
O 0.3986 -1.0520 1.8694
C 0.4403 -0.6462 0.7250
C 1.7290 -0.1036 0.1520
O 1.6348 -0.0581 -1.2582
C -0.7950 -0.6324 -0.1167
O -1.8381 -1.3400 0.5255
Si -1.4422 1.1396 -0.3853
H 1.8794 0.8921 0.5815
H 2.5388 -0.7498 0.4947
H 2.3864 0.4259 -1.6016
H -0.5638 -1.0794 -1.0862
H -1.5039 -1.5317 1.4141
H -2.6333 1.0523 -1.2445
H -1.8007 1.6710 0.9419
H -0.4302 2.0122 -1.0115

15
O=C(CO)[C@@H](O)[SiH3] conformer 3, 0.108 eV
O 1.3382 1.1575 1.2327
C 0.7680 0.2619 0.6409
C 1.5561 -0.7908 -0.1136
O 0.8199 -1.9626 -0.3981
C -0.7268 0.2216 0.5981
O -1.2739 1.1864 1.4747
Si -1.3856 0.6305 -1.1441
H 1.8427 -0.3573 -1.0730
H 2.4717 -0.9893 0.4440
H 0.8352 -2.5294 0.3746
H -1.0653 -0.7809 0.8723
H -0.5162 1.7015 1.7896
H -0.8906 -0.3275 -2.1500
H -2.8543 0.5888 -1.0770
H -0.9190 1.9897 -1.4711

15
O=C(CO)[C@@H](O)[SiH3] conformer 4, 0.118 eV
O -1.1318 -0.3150 -1.5188
C -0.6031 -0.4163 -0.4297
C -0.0976 -1.7596 0.0421
O -0.3117 -2.7378 -0.9316
C -0.3846 0.7849 0.4479
O 0.0564 0.4529 1.7618
Si 0.9694 1.8960 -0.3000
H -0.6080 -2.0184 0.9751
H 0.9646 -1.6625 0.2855
H -0.7478 -2.2844 -1.6657
H -1.3129 1.3633 0.4552
H -0.7014 0.2098 2.2969
H 0.5843 2.2696 -1.6694
H 1.0949 3.0859 0.5566
H 2.2293 1.1317 -0.3059

**O=C(CO)[C@@H](O)c1ccc(Cl)cc1**

conformer,shape,relative energy (eV)
1,O1-C2-C3-O4 7°; C2-C3-O4-H16 -7°; O1-C2-C5-O6 5°; C2-C5-O6-H18 -9°; C2-C5-C7-C8 98°; hydrogen bond O4-H···O1 2.06 Å; hydrogen bond O6-H···O1 2.00 Å,0.000
2,O1-C2-C3-O4 3°; C2-C3-O4-H16 -1°; O1-C2-C5-O6 161°; C2-C5-O6-H18 177°; C2-C5-C7-C8 86°; hydrogen bond O4-H···O1 2.04 Å,0.083
3,O1-C2-C3-O4 3°; C2-C3-O4-H16 0°; O1-C2-C5-O6 152°; C2-C5-O6-H18 -79°; C2-C5-C7-C8 62°; hydrogen bond O4-H···O1 2.04 Å,0.116

**O=C(CO)[C@@H](O)c1ccc([N+](=O)[O-])cc1**

conformer,shape,relative energy (eV)
1,O1-C2-C3-O4 7°; C2-C3-O4-H18 -8°; O1-C2-C5-O6 5°; C2-C5-O6-H20 -8°; C2-C5-C7-C8 95°; hydrogen bond O4-H···O1 2.07 Å; hydrogen bond O6-H···O1 2.00 Å,0.000
2,O1-C2-C3-O4 4°; C2-C3-O4-H18 -2°; O1-C2-C5-O6 155°; C2-C5-O6-H20 -79°; C2-C5-C7-C8 65°; hydrogen bond O4-H···O1 2.05 Å,0.105
3,O1-C2-C3-O4 157°; C2-C3-O4-H18 -75°; O1-C2-C5-O6 141°; C2-C5-O6-H20 58°; C2-C5-C7-C8 -130°; hydrogen bond O6-H···O4 1.97 Å,0.148

**O=C(CO)[C@@H](O)c1ccco1**

conformer,shape,relative energy (eV)
1,O1-C2-C3-O4 6°; C2-C3-O4-H14 -7°; O1-C2-C5-O6 5°; C2-C5-O6-H16 -6°; C2-C5-C7-C8 -98°; hydrogen bond O4-H···O1 2.06 Å; hydrogen bond O6-H···O1 1.99 Å,0.000
2,O1-C2-C3-O4 7°; C2-C3-O4-H14 -9°; O1-C2-C5-O6 4°; C2-C5-O6-H16 -2°; C2-C5-C7-C8 122°; hydrogen bond O4-H···O1 2.07 Å; hydrogen bond O6-H···O1 2.02 Å,0.001
3,O1-C2-C3-O4 155°; C2-C3-O4-H14 76°; O1-C2-C5-O6 -7°; C2-C5-O6-H16 6°; C2-C5-C7-C8 -107°; hydrogen bond O6-H···O1 1.97 Å,0.035

19
O=C(CO)[C@@H](O)c1ccco1 conformer 1, 0.000 eV
O -0.1232 0.3357 -2.6640
C 0.3762 0.0425 -1.5982
C 0.8900 -1.3507 -1.3492
O 0.8309 -2.1303 -2.5086
C 0.4903 1.1020 -0.5047
O -0.1334 2.2797 -0.9216
C -0.1179 0.6241 0.7725
C -1.3257 0.8291 1.3486
C -1.3158 0.0640 2.5614
C -0.1074 -0.5423 2.6185
O 0.6459 -0.2099 1.5305
H 0.2931 -1.7897 -0.5434
H 1.9178 -1.2870 -0.9821
H 0.3573 -1.6064 -3.1658
H 1.5630 1.2629 -0.3346
H -0.3932 2.1318 -1.8413
H -2.1067 1.4587 0.9639
H -2.1014 -0.0149 3.2910
H 0.3603 -1.1993 3.3272

19
O=C(CO)[C@@H](O)c1ccco1 conformer 2, 0.001 eV
O 2.0959 1.6117 0.6110
C 0.9936 1.1158 0.6968
C 0.5778 0.3714 1.9388
O 1.5393 0.4827 2.9475
C 0.0067 1.2435 -0.4580
O 0.6158 1.8898 -1.5415
C -0.5371 -0.0910 -0.8267
C -1.7954 -0.5929 -0.8893
C -1.6593 -1.9662 -1.2724
C -0.3295 -2.1847 -1.4083
O 0.3744 -1.0544 -1.1352
H -0.3821 0.7664 2.2832
H 0.4134 -0.6746 1.6592
H 2.3079 0.9059 2.5456
H -0.8371 1.8380 -0.0869
H 1.5095 2.1164 -1.2504
H -2.7040 -0.0502 -0.6971
H -2.4429 -2.6846 -1.4305
H 0.2531 -3.0432 -1.6859

19
O=C(CO)[C@@H](O)c1ccco1 conformer 3, 0.035 eV
O -2.0264 0.4700 -1.8476
C -0.8702 0.4996 -1.4911
C 0.2257 -0.1730 -2.2931
O 1.5039 0.3784 -2.0926
C -0.5170 1.2065 -0.1771
O -1.6524 1.8456 0.3238
C -0.0271 0.2034 0.8243
C -0.5953 -0.3130 1.9381
C 0.3575 -1.2387 2.4803
C 1.4271 -1.2155 1.6550
O 1.2149 -0.3352 0.6291
H -0.0296 -0.0593 -3.3439
H 0.1927 -1.2416 -2.0566
H 1.8314 0.0692 -1.2435
H 0.2754 1.9311 -0.3849
H -2.3774 1.5798 -0.2606
H -1.5620 -0.0489 2.3245
H 0.2562 -1.8351 3.3690
H 2.3730 -1.7232 1.6468

**C=C(C)[C@@H](Br)CO**

conformer,shape,relative energy (eV)
1,C1-C2-C4-Br5 112°; C2-C4-C6-O7 175°; C4-C6-O7-H16 60°,0.000
2,C1-C2-C4-Br5 123°; C2-C4-C6-O7 63°; C4-C6-O7-H16 -54°,0.024
3,C1-C2-C4-Br5 -112°; C2-C4-C6-O7 174°; C4-C6-O7-H16 60°,0.026
4,C1-C2-C4-Br5 116°; C2-C4-C6-O7 -66°; C4-C6-O7-H16 -59°,0.036
5,C1-C2-C4-Br5 -114°; C2-C4-C6-O7 -64°; C4-C6-O7-H16 -56°,0.047

16
C=C(C)[C@@H](Br)CO conformer 1, 0.000 eV
C -1.4594 1.5288 0.3855
C -0.8056 0.4538 -0.0624
C -1.0841 -0.1610 -1.4017
C 0.2663 -0.1531 0.7849
Br -0.3196 -1.9338 1.4214
C 1.5986 -0.3378 0.0810
O 2.6099 -0.7993 0.9435
H -1.2448 1.9535 1.3565
H -2.2272 2.0028 -0.2097
H -1.2800 -1.2288 -1.3030
H -0.2323 -0.0458 -2.0733
H -1.9469 0.3108 -1.8653
H 0.4077 0.4119 1.7019
H 1.9217 0.6407 -0.2773
H 1.4756 -0.9976 -0.7812
H 2.3200 -1.6450 1.2994

16
C=C(C)[C@@H](Br)CO conformer 2, 0.024 eV
C 1.3750 -1.1984 0.6629
C 0.5359 -0.1648 0.5448
C 1.0045 1.2591 0.5902
C -0.9173 -0.4330 0.2967
Br -2.0253 0.4035 1.6821
C -1.4032 0.0803 -1.0516
O -0.7404 -0.5930 -2.1029
H 1.0169 -2.2181 0.6314
H 2.4360 -1.0437 0.8018
H 0.7759 1.7858 -0.3375
H 2.0795 1.3003 0.7488
H 0.5101 1.8011 1.3954
H -1.1245 -1.4961 0.3771
H -2.4623 -0.1353 -1.1634
H -1.2677 1.1630 -1.1123
H 0.2069 -0.5106 -1.9633

16
C=C(C)[C@@H](Br)CO conformer 3, 0.026 eV
C 1.1069 0.5960 1.2526
C 0.2467 0.7734 0.2461
C -0.1478 2.1372 -0.2359
C -0.4112 -0.3802 -0.4438
Br 0.2883 -0.5035 -2.2942
C -0.2478 -1.7450 0.1936
O -1.0139 -2.7330 -0.4550
H 1.3949 -0.3822 1.6072
H 1.5494 1.4482 1.7488
H 0.3910 2.9104 0.3062
H -1.2182 2.2975 -0.0958
H 0.0606 2.2467 -1.2999
H -1.4694 -0.1812 -0.6040
H 0.8095 -2.0183 0.2274
H -0.6243 -1.6889 1.2149
H -0.7147 -2.7770 -1.3682

16
C=C(C)[C@@H](Br)CO conformer 4, 0.036 eV
C 1.4053 0.3249 -1.5713
C 0.7706 0.1149 -0.4143
C 1.2249 0.7333 0.8729
C -0.4542 -0.7463 -0.4243
Br -0.1472 -2.3806 0.6450
C -1.7428 -0.1046 0.0756
O -1.7447 0.2269 1.4431
H 1.0716 -0.1359 -2.4911
H 2.2751 0.9648 -1.6209
H 2.1463 1.2898 0.7173
H 0.4645 1.3997 1.2754
H 1.4039 -0.0354 1.6246
H -0.6254 -1.1277 -1.4280
H -2.5761 -0.7681 -0.1699
H -1.8765 0.8311 -0.4684
H -1.5953 -0.5868 1.9343